Geometry (calculated, gas phase, Å, at the energy minimum)

15
C6H6O3
C 1.023 -0.858 0.578
O -0.102 0.069 -1.397
C -1.780 1.509 0.723
H 0.674 -1.748 -2.012
H -0.430 0.390 3.128
H 1.811 -1.517 0.272
H 0.507 -0.472 -3.241
C 0.109 -0.095 -0.078
H -2.041 1.717 -0.325
C 0.781 -0.681 -2.214
C -0.162 0.156 2.114
O -2.386 2.035 1.633
H 1.814 -0.378 -2.037
C -0.673 0.574 0.923
O 0.854 -0.701 1.933
SMILES: COc1cocc1C=O